Electron affinities of radicals, computed (gas phase, 298.15 K, ±0.5 kcal/mol)

radical	anion	electron affinity (kcal/mol)
[CH2]S(=O)(=O)N1CCC(OC)CC1	[CH2-]S(=O)(=O)N1CCC(OC)CC1	52.1
NC(=O)[C](O)C(=O)CF	NC(=O)[C-](O)C(=O)CF	53.7
NCc1cccc(C=CCC[O])c1	NCc1cccc(C=CCC[O-])c1	55.8
NC(=O)C(O)C(=O)[CH]F	NC(=O)C(O)C(=O)[CH-]F	57.6
O=C(O)c1ccc2cccc([S])c2c1	O=C(O)c1ccc2cccc([S-])c2c1	63.1
NC(=O)C([O])C(=O)CF	NC(=O)C([O-])C(=O)CF	71.7
[NH]C(=O)C(O)C(=O)CF	[NH-]C(=O)C(O)C(=O)CF	85.5
[O]C(=O)c1ccc2cccc(S)c2c1	O=C([O-])c1ccc2cccc(S)c2c1	87.2